**Geometry (computed, gas phase, Å, at the energy minimum)**

COc1ccc(CC(=N)OCCC(C)=O)cc1, C13H17NO3

Rotational constants (GHz): 0.954, 0.228, 0.199

34
C13H17NO3
C -5.1418 -1.0283 -0.9553
O -4.1712 -2.0081 -1.2671
C -2.8742 -1.6013 -1.2979
C -2.4523 -0.2957 -1.0565
C -1.0941 0.0072 -1.1139
C -0.1464 -0.9670 -1.4131
C 1.3112 -0.6121 -1.4340
C 1.8828 -0.3817 -0.0573
N 1.3671 -0.6570 1.0667
O 3.0946 0.2072 -0.1557
C 3.6586 0.7049 1.0573
C 3.2214 2.1488 1.2845
C 1.7204 2.2955 1.4407
C 1.1503 2.0690 2.8129
O 1.0281 2.6012 0.4922
C -0.5885 -2.2692 -1.6509
C -1.9355 -2.5887 -1.5956
H -5.1476 -0.2274 -1.6964
H -6.0977 -1.5406 -0.9681
H -4.9694 -0.6025 0.0345
H -3.1581 0.4867 -0.8254
H -0.7679 1.0196 -0.9068
H 1.8984 -1.3959 -1.9156
H 1.4813 0.3026 -2.0028
H 0.4543 -1.0789 0.9244
H 3.3787 0.0595 1.8862
H 4.7350 0.6693 0.9117
H 3.5279 2.7498 0.4304
H 3.7248 2.5143 2.1819
H 0.0661 2.0566 2.7658
H 1.5158 1.1265 3.2172
H 1.4798 2.8740 3.4722
H 0.1306 -3.0436 -1.8852
H -2.2827 -3.5948 -1.7811

COc1ccc(CC(=N)OCCF)cc1, C11H14FNO2

Rotational constants (GHz): 2.265, 0.188, 0.185

29
C11H14FNO2
C -1.2644 4.8168 -2.0144
O -0.9262 3.6029 -2.6565
C -0.4059 2.6189 -1.8775
C -0.0917 1.4275 -2.5345
C 0.4430 0.3670 -1.8254
C 0.6802 0.4613 -0.4505
C 1.2223 -0.7077 0.3169
C 0.1564 -1.6638 0.7975
N -1.0997 -1.6010 0.6452
O 0.7304 -2.6849 1.4649
C -0.1696 -3.6468 2.0073
C 0.6478 -4.6606 2.7485
F 1.1951 -4.0982 3.8897
C 0.3606 1.6525 0.1874
C -0.1777 2.7341 -0.5101
H -1.6689 5.4605 -2.7877
H -2.0187 4.6575 -1.2421
H -0.3853 5.2877 -1.5718
H -0.2733 1.3596 -3.5975
H 0.6822 -0.5522 -2.3451
H 1.9239 -1.2812 -0.2912
H 1.7789 -0.3745 1.1941
H -1.3367 -0.7644 0.1207
H -0.8822 -3.1567 2.6688
H -0.7280 -4.1282 1.2028
H 0.0150 -5.4928 3.0558
H 1.4673 -5.0276 2.1325
H 0.5335 1.7497 1.2516
H -0.4083 3.6446 0.0206

COc1ccc(CC(=N)OCCN)cc1, C11H16N2O2

Rotational constants (GHz): 1.983, 0.209, 0.204

31
C11H16N2O2
C -4.7152 3.0300 0.4698
O -3.4528 3.2313 -0.1351
C -2.4579 2.3769 0.2196
C -2.6031 1.3294 1.1232
C -1.5069 0.5149 1.4093
C -0.2689 0.7255 0.8172
C 0.8922 -0.1801 1.1020
C 1.0519 -1.3002 0.0987
N 0.3454 -1.5496 -0.9237
O 2.1101 -2.0613 0.4426
C 2.4121 -3.1737 -0.4173
C 3.2746 -2.7326 -1.5749
N 4.5553 -2.2388 -1.0713
C -0.1449 1.7846 -0.0878
C -1.2200 2.6020 -0.3866
H -5.3674 3.7943 0.0619
H -4.6553 3.1428 1.5536
H -5.1157 2.0437 0.2297
H -3.5471 1.1360 1.6080
H -1.6295 -0.2994 2.1121
H 1.8280 0.3816 1.1129
H 0.7982 -0.6357 2.0887
H -0.4050 -0.8687 -0.9899
H 2.9614 -3.8670 0.2145
H 1.4843 -3.6183 -0.7678
H 3.4624 -3.6039 -2.2039
H 2.7158 -2.0060 -2.1705
H 5.1238 -1.8953 -1.8331
H 4.3908 -1.4535 -0.4545
H 0.8097 1.9690 -0.5640
H -1.1261 3.4224 -1.0834

COc1ccc(CC(=N)OCN)cc1, C10H14N2O2

Rotational constants (GHz): 1.626, 0.298, 0.274

28
C10H14N2O2
C -0.7644 4.6557 -0.9027
O -1.7211 3.6614 -0.5953
C -1.3089 2.3678 -0.6749
C -0.0244 1.9714 -1.0359
C 0.2851 0.6133 -1.0923
C -0.6623 -0.3580 -0.7962
C -0.3137 -1.8255 -0.8264
C 0.3144 -2.2726 0.4692
N -0.2308 -2.9397 1.4061
O 1.5857 -1.8520 0.5537
C 2.2575 -2.1169 1.8168
N 2.6138 -3.4701 2.0456
C -1.9455 0.0596 -0.4360
C -2.2713 1.4034 -0.3746
H 0.0828 4.6145 -0.2159
H -0.4045 4.5534 -1.9281
H -1.2741 5.6067 -0.7920
H 0.7365 2.6970 -1.2775
H 1.2871 0.3125 -1.3676
H -1.2097 -2.4188 -1.0032
H 0.3918 -2.0251 -1.6329
H -1.1940 -3.1459 1.1654
H 3.1458 -1.4966 1.7572
H 1.6010 -1.7754 2.6119
H 1.7829 -4.0394 2.1177
H 3.2088 -3.8303 1.3147
H -2.7032 -0.6785 -0.2047
H -3.2650 1.7281 -0.1020

COc1ccc(CC(=N)OC[SiH3])cc1, C10H15NO2Si

Rotational constants (GHz): 2.602, 0.186, 0.184

29
C10H15NO2Si
C -2.4235 4.8740 -0.1163
O -2.2948 3.8652 -1.0990
C -1.4146 2.8631 -0.8410
C -0.6447 2.7677 0.3137
C 0.2279 1.6899 0.4673
C 0.3529 0.7094 -0.5076
C 1.2664 -0.4648 -0.3158
C 0.5758 -1.6836 0.2506
N -0.6379 -1.8315 0.5785
O 1.4674 -2.6897 0.3816
C 0.9425 -3.9196 0.9068
Si 2.3692 -5.1367 1.0127
C -0.4305 0.8245 -1.6604
C -1.3038 1.8836 -1.8303
H -2.7707 4.4596 0.8318
H -3.1614 5.5707 -0.4985
H -1.4773 5.3947 0.0404
H -0.7092 3.5117 1.0921
H 0.8207 1.6213 1.3706
H 1.7233 -0.7610 -1.2617
H 2.0887 -0.2127 0.3553
H -1.1440 -0.9678 0.4076
H 0.1420 -4.2826 0.2594
H 0.4881 -3.7378 1.8825
H 3.3987 -4.6367 1.9424
H 1.8415 -6.4221 1.5119
H 2.9681 -5.3371 -0.3195
H -0.3522 0.0718 -2.4345
H -1.9085 1.9765 -2.7209

COc1ccc(COC(=N)CC(C)C)cc1, C13H19NO2

Rotational constants (GHz): 0.973, 0.215, 0.193

35
C13H19NO2
C 0.6191 -5.0466 2.6076
O 1.2204 -4.7809 1.3557
C 1.3390 -3.4758 0.9947
C 1.9264 -3.2408 -0.2491
C 2.0900 -1.9430 -0.7017
C 1.6792 -0.8547 0.0695
C 1.8229 0.5460 -0.4294
O 0.5483 0.9469 -0.9641
C 0.4622 2.2277 -1.3689
N 1.4656 3.0048 -1.2980
C -0.9230 2.5325 -1.8653
C -2.0153 2.2207 -0.8387
C -1.7821 2.9833 0.4588
C -3.3819 2.5488 -1.4241
C 1.0997 -1.1045 1.3071
C 0.9227 -2.4029 1.7791
H 0.6120 -6.1260 2.7133
H 1.1937 -4.6052 3.4236
H -0.4048 -4.6706 2.6410
H 2.2438 -4.0878 -0.8400
H 2.5440 -1.7694 -1.6686
H 2.0968 1.2376 0.3666
H 2.5756 0.6253 -1.2130
H 1.2081 3.9250 -1.6371
H -0.9673 3.5875 -2.1429
H -1.0986 1.9437 -2.7683
H -1.9704 1.1513 -0.6254
H -1.7975 4.0606 0.2789
H -2.5607 2.7546 1.1861
H -0.8191 2.7321 0.9035
H -3.5608 1.9984 -2.3479
H -4.1763 2.2983 -0.7216
H -3.4580 3.6150 -1.6471
H 0.7760 -0.2727 1.9197
H 0.4704 -2.5593 2.7459